Calculated bond dissociation enthalpy by substituent (isolated molecules, 298.15 K, ±2 kJ/mol)

| substituent | molecule | product | bond dissociation enthalpy (kJ/mol) |
| --- | --- | --- | --- |
| cyclopropyl | c1cc(C2CC2)on1 | [c]1cc(C2CC2)on1 + [H] | 483.5 |
| dimethylamino | CN(C)c1ccno1 | CN(C)c1c[c]no1 + [H] | 484.0 |
| hydroxy | Oc1ccno1 | Oc1c[c]no1 + [H] | 485.7 |
| acetoxy | CC(=O)Oc1ccno1 | CC(=O)Oc1c[c]no1 + [H] | 487.1 |
| acetamido | CC(=O)Nc1ccno1 | CC(=O)Nc1c[c]no1 + [H] | 487.1 |
| methylthio | CSc1ccno1 | CSc1c[c]no1 + [H] | 487.2 |
| fluoro | Fc1ccno1 | Fc1c[c]no1 + [H] | 487.8 |
| allyl | C=CCc1ccno1 | C=CCc1c[c]no1 + [H] | 488.0 |
| dimethylphosphino | CP(C)c1ccno1 | CP(C)c1c[c]no1 + [H] | 488.1 |
| propynyl | CC#Cc1ccno1 | CC#Cc1c[c]no1 + [H] | 488.6 |
| 2-hydroxyethyl | OCCc1ccno1 | OCCc1c[c]no1 + [H] | 488.8 |
| chloromethyl | ClCc1ccno1 | ClCc1c[c]no1 + [H] | 489.3 |
| hydroxymethyl | OCc1ccno1 | OCc1c[c]no1 + [H] | 489.4 |
| 4-chlorophenyl | Clc1ccc(-c2ccno2)cc1 | Clc1ccc(-c2c[c]no2)cc1 + [H] | 490.0 |
| H | c1cnoc1 | [c]1ccon1 + [H] | 490.3 |
| 4-(trifluoromethyl)phenyl | FC(F)(F)c1ccc(-c2ccno2)cc1 | FC(F)(F)c1ccc(-c2c[c]no2)cc1 + [H] | 490.7 |
| cyanomethyl | N#CCc1ccno1 | N#CCc1c[c]no1 + [H] | 490.8 |
| 4-pyridyl | c1cc(-c2ccno2)ccn1 | [c]1cc(-c2ccncc2)on1 + [H] | 490.9 |
| methoxycarbonyl | COC(=O)c1ccno1 | COC(=O)c1c[c]no1 + [H] | 492.0 |
| carboxy | O=C(O)c1ccno1 | O=C(O)c1c[c]no1 + [H] | 492.9 |

| substituent | molecule | product | bond dissociation enthalpy (kJ/mol) |
| --- | --- | --- | --- |
| phenyl | CS(=O)(=O)CC(N)Cc1ccccc1 | CS(=O)(=O)CC(N)[CH]c1ccccc1 + [H] | 370.4 |
| ethynyl | C#CCC(N)CS(C)(=O)=O | C#C[CH]C(N)CS(C)(=O)=O + [H] | 377.9 |
| acetyl | CC(=O)CC(N)CS(C)(=O)=O | CC(=O)[CH]C(N)CS(C)(=O)=O + [H] | 392.9 |
| cyano | CS(=O)(=O)CC(N)CC#N | CS(=O)(=O)CC(N)[CH]C#N + [H] | 394.4 |
| methoxy | COCC(N)CS(C)(=O)=O | CO[CH]C(N)CS(C)(=O)=O + [H] | 398.8 |
| mercapto | CS(=O)(=O)CC(N)CS | CS(=O)(=O)CC(N)[CH]S + [H] | 399.4 |
| hydroxy | CS(=O)(=O)CC(N)CO | CS(=O)(=O)CC(N)[CH]O + [H] | 399.6 |
| carboxy | CS(=O)(=O)CC(N)CC(=O)O | CS(=O)(=O)CC(N)[CH]C(=O)O + [H] | 405.5 |
| cyclopropyl | CS(=O)(=O)CC(N)CC1CC1 | CS(=O)(=O)CC(N)[CH]C1CC1 + [H] | 406.9 |
| nitro | CS(=O)(=O)CC(N)C[N+](=O)[O-] | CS(=O)(=O)CC(N)[CH][N+](=O)[O-] + [H] | 409.2 |
| aminomethyl | CS(=O)(=O)CC(N)CCN | CS(=O)(=O)CC(N)[CH]CN + [H] | 413.2 |
| ethyl | CCCC(N)CS(C)(=O)=O | CC[CH]C(N)CS(C)(=O)=O + [H] | 414.3 |
| bromo | CS(=O)(=O)CC(N)CBr | CS(=O)(=O)CC(N)[CH]Br + [H] | 417.0 |
| isopropyl | CC(C)CC(N)CS(C)(=O)=O | CC(C)[CH]C(N)CS(C)(=O)=O + [H] | 417.6 |
| methyl | CCC(N)CS(C)(=O)=O | C[CH]C(N)CS(C)(=O)=O + [H] | 417.7 |
| fluoro | CS(=O)(=O)CC(N)CF | CS(=O)(=O)CC(N)[CH]F + [H] | 418.3 |
| benzyl | CS(=O)(=O)CC(N)CCc1ccccc1 | CS(=O)(=O)CC(N)[CH]Cc1ccccc1 + [H] | 419.5 |
| hydroxymethyl | CS(=O)(=O)CC(N)CCO | CS(=O)(=O)CC(N)[CH]CO + [H] | 420.5 |
| methylsulfonyl | CS(=O)(=O)CC(N)CS(C)(=O)=O | CS(=O)(=O)[CH]C(N)CS(C)(=O)=O + [H] | 425.0 |
| H | CC(N)CS(C)(=O)=O | [CH2]C(N)CS(C)(=O)=O + [H] | 431.7 |